Conformers of C#C[C@H](O)CC(=O)C[C@@H]1CO1 (computed, gas phase, atoms numbered as in the SMILES, hydrogens last, from a machine-learned potential, ±0.1 kcal/mol)

conformer	shape	relative energy (kcal/mol)
1	C2-C3-O4-H14 174°; C2-C3-C5-C6 -177°; C3-C5-C6-O7 -6°; C5-C6-C8-C9 -86°; C6-C8-C9-C10 144°; hydrogen bond O4-H···O7 2.10 Å	0.00
2	C2-C3-O4-H14 -39°; C2-C3-C5-C6 58°; C3-C5-C6-O7 -109°; C5-C6-C8-C9 -117°; C6-C8-C9-C10 149°; hydrogen bond O4-H···O11 1.88 Å	0.09
3	C2-C3-O4-H14 -67°; C2-C3-C5-C6 63°; C3-C5-C6-O7 27°; C5-C6-C8-C9 -174°; C6-C8-C9-C10 -93°; hydrogen bond O4-H···O7 2.02 Å	0.29
4	C2-C3-O4-H14 -65°; C2-C3-C5-C6 65°; C3-C5-C6-O7 16°; C5-C6-C8-C9 -72°; C6-C8-C9-C10 144°; hydrogen bond O4-H···O7 2.05 Å	0.35
5	C2-C3-O4-H14 -66°; C2-C3-C5-C6 64°; C3-C5-C6-O7 22°; C5-C6-C8-C9 -160°; C6-C8-C9-C10 151°; hydrogen bond O4-H···O7 2.04 Å	0.40